Computed bond strengths (isolated molecules, 298.15 K, from a machine-learned potential, ±2 kJ/mol)

**CC(C)(C)c1ncc(S)cn1**

bond: radicals formed, bond dissociation enthalpy (kJ/mol)
C-C: [CH3] (methyl radical) + C[C](C)c1ncc(S)cn1, 311.5
S-H: CC(C)(C)c1ncc([S])cn1 + [H] (hydrogen atom), 334.7
C-S: CC(C)(C)c1nc[c]cn1 + [SH] (sulfanyl radical), 369.0
C-C: C[C](C)C (tert-butyl radical) + Sc1cn[c]nc1, 415.2
C-H: [CH2]C(C)(C)c1ncc(S)cn1 + [H] (hydrogen atom), 427.9
C-H: CC(C)(C)c1n[c]c(S)cn1 + [H] (hydrogen atom), 441.2

**CC(C)c1cnc(Br)nc1**

C-C: [CH3] (methyl radical) + C[CH]c1cnc(Br)nc1, 322.7
C-Br: CC(C)c1cn[c]nc1 + [Br] (bromine atom), 326.5
C-H: C[C](C)c1cnc(Br)nc1 + [H] (hydrogen atom), 363.8
C-H: [CH2]C(C)c1cnc(Br)nc1 + [H] (hydrogen atom), 425.9
C-C: C[CH]C (isopropyl radical) + Brc1nc[c]cn1, 434.7
C-H: CC(C)c1[c]nc(Br)nc1 + [H] (hydrogen atom), 444.6

**CC(C)c1cnc(C#N)nc1**

C-C: [CH3] (methyl radical) + C[CH]c1cnc(C#N)nc1, 319.2
C-H: C[C](C)c1cnc(C#N)nc1 + [H] (hydrogen atom), 358.6
C-H: [CH2]C(C)c1cnc(C#N)nc1 + [H] (hydrogen atom), 426.3
C-C: C[CH]C (isopropyl radical) + N#Cc1nc[c]cn1, 436.5
C-H: CC(C)c1[c]nc(C#N)nc1 + [H] (hydrogen atom), 450.5
C-C: CC(C)c1cn[c]nc1 + [C]#N, 526.1

**CC(C)c1cnc(C(=O)O)nc1**

C-C: [CH3] (methyl radical) + C[CH]c1cnc(C(=O)O)nc1, 320.5
C-H: C[C](C)c1cnc(C(=O)O)nc1 + [H] (hydrogen atom), 360.6
C-C: CC(C)c1cn[c]nc1 + O=[C]O, 416.2
C-H: [CH2]C(C)c1cnc(C(=O)O)nc1 + [H] (hydrogen atom), 426.3
C-C: C[CH]C (isopropyl radical) + O=C(O)c1nc[c]cn1, 436.7
C-H: CC(C)c1[c]nc(C(=O)O)nc1 + [H] (hydrogen atom), 448.4
O-H: CC(C)c1cnc(C([O])=O)nc1 + [H] (hydrogen atom), 460.4
C-O: CC(C)c1cnc([C]=O)nc1 + [OH] (hydroxyl radical), 460.7

**CC(C)c1cnc(C=O)nc1**

C-C: [CH3] (methyl radical) + C[CH]c1cnc(C=O)nc1, 318.0
C-H: C[C](C)c1cnc(C=O)nc1 + [H] (hydrogen atom), 358.1
C-H: CC(C)c1cnc([C]=O)nc1 + [H] (hydrogen atom), 383.6
C-C: CC(C)c1cn[c]nc1 + [CH]=O (formyl radical), 384.3
C-H: [CH2]C(C)c1cnc(C=O)nc1 + [H] (hydrogen atom), 426.0
C-C: C[CH]C (isopropyl radical) + O=Cc1nc[c]cn1, 433.6
C-H: CC(C)c1[c]nc(C=O)nc1 + [H] (hydrogen atom), 443.8

**CC(C)c1cnc(CN)nc1**

C-N: [CH2]c1ncc(C(C)C)cn1 + [NH2] (amino radical), 317.9
C-H: CC(C)c1cnc([CH]N)nc1 + [H] (hydrogen atom), 320.8
C-C: [CH3] (methyl radical) + C[CH]c1cnc(CN)nc1, 322.7
C-H: C[C](C)c1cnc(CN)nc1 + [H] (hydrogen atom), 364.5
C-C: CC(C)c1cn[c]nc1 + [CH2]N, 397.0
N-H: CC(C)c1cnc(C[NH])nc1 + [H] (hydrogen atom), 417.9
C-H: [CH2]C(C)c1cnc(CN)nc1 + [H] (hydrogen atom), 425.4
C-C: C[CH]C (isopropyl radical) + NCc1nc[c]cn1, 431.0
C-H: CC(C)c1[c]nc(CN)nc1 + [H] (hydrogen atom), 439.1